## Computed reaction enthalpies from bond strengths (gas phase, 298.15 K, bond dissociation enthalpies in kJ/mol, from a machine-learned potential, ±2 kJ/mol)

C=CCN=CCO + OO -> C=CCO + OCC=NO
Broken: C-N in C=CCN=CCO 266, O-O in OO 210
Formed: C-O in C=CCO 331, N-O in OCC=NO 262
ΔH = 476 - 593 = -117 kJ/mol